Computed geometry (gas phase, Å, at the energy minimum):

36
C13H21NO
H -0.797 0.115 -3.201
C 3.316 1.175 1.506
H 3.899 2.092 1.436
C -0.604 0.686 -1.138
O -2.284 -4.058 -1.044
H 3.083 -0.473 0.082
H -2.051 -1.159 1.422
H 1.027 -0.354 1.483
C 2.986 0.614 0.100
H 3.631 1.021 -0.678
N 0.781 0.209 -1.074
C -1.520 -1.031 0.475
H -3.074 -3.290 0.633
C -2.577 -3.121 -0.342
C -1.582 -1.496 -1.993
H 1.441 2.055 -0.280
H -2.156 -1.949 -2.801
C 1.520 0.968 -0.084
C -2.306 -1.678 -0.670
C -1.296 0.458 0.216
H -0.623 1.772 -1.331
C -0.514 1.134 1.351
H 1.730 2.511 2.201
H -0.628 -2.022 -1.946
H -3.290 -1.190 -0.713
H -0.969 0.890 2.315
H 1.207 0.313 -1.988
H -2.314 0.486 -2.404
H -0.558 -1.541 0.564
H -0.576 2.221 1.233
H 1.925 1.096 3.225
H 3.912 0.464 2.075
C 0.944 0.722 1.301
C -1.351 -0.014 -2.268
H -2.282 0.932 0.147
C 1.950 1.441 2.192
SMILES: O=C[C@@H]1CC[C@@H]2N[C@@H]3CCC[C@H]3C[C@@H]2C1

36
C13H21NO
H 0.962 -3.233 2.309
H -0.872 -0.647 2.121
C -3.780 1.921 -1.598
H 3.306 -3.077 1.921
H 0.342 2.414 -1.302
H -2.109 2.650 -0.567
C -0.636 -0.903 1.085
N 1.614 0.200 -0.555
C 0.208 0.308 -0.973
H -2.884 0.590 0.563
H -1.481 2.586 -2.979
O -4.168 1.960 -2.741
H 0.836 -2.160 0.139
H 0.732 1.441 -2.716
C 1.313 -2.205 2.235
H -2.485 -0.352 -0.867
H 3.965 -0.461 1.144
C -2.344 1.769 -1.181
C -0.769 0.355 0.207
C -1.387 1.695 -2.360
C 0.046 1.525 -1.871
H -1.372 -1.648 0.770
C 0.772 -1.486 1.000
H -1.672 0.849 -2.990
H -0.041 -0.582 -1.566
H 0.969 -1.682 3.130
H 1.691 0.344 1.572
C -2.200 0.534 -0.288
H 3.287 -1.740 3.046
H -0.503 1.235 0.805
H 2.039 1.118 -0.585
H 3.338 -1.670 0.028
H -4.504 1.982 -0.762
C 2.856 -2.106 2.116
C 3.126 -1.129 0.951
C 1.804 -0.396 0.762
SMILES: O=C[C@@H]1CC[C@H]2N[C@@H]3CCC[C@H]3C[C@@H]2C1

38
C14H20N2OS
C 2.035 -0.143 -0.032
H 2.355 0.716 -2.878
H -0.193 0.036 -1.699
H -2.484 0.752 -2.276
H -2.547 -3.050 -0.266
H -0.142 -3.448 1.356
C 2.157 1.147 -0.763
H 2.527 3.449 -3.076
C -2.350 -1.985 -0.131
C -2.678 -1.218 -1.414
H -0.147 -0.227 3.525
H 2.954 -0.349 0.522
H -2.127 -1.673 -2.243
H 1.206 1.574 1.677
H 1.937 -0.934 -0.775
C 2.402 2.861 -2.184
C -0.296 -2.374 1.457
H -0.228 1.543 3.454
H -2.937 0.756 -0.584
H -0.287 -2.094 -0.635
N 0.991 -1.677 1.531
H 1.396 -1.650 2.456
C 2.291 3.336 -0.922
H -3.738 -1.313 -1.651
O 2.148 2.307 -0.039
C -0.893 -1.752 0.215
H 2.295 4.322 -0.497
S -1.565 0.524 1.716
N 1.060 0.650 2.066
H -0.947 -2.191 2.320
H -2.979 -1.636 0.691
C 0.895 -0.311 0.986
C 2.316 1.435 -2.079
C -0.139 0.636 2.862
C -0.833 0.461 -0.921
H -0.599 1.523 -0.842
C -0.558 -0.266 0.391
C -2.298 0.261 -1.320
SMILES: c1coc(C[C@@]23NCS[C@@]24CCCC[C@@H]4CN3)c1

38
C14H20N2OS
C -4.378 -2.014 -0.978
H -0.121 2.015 0.977
C 0.932 0.537 -0.168
C -3.500 -1.413 -0.019
N -0.335 -0.978 1.122
H 0.340 -1.732 1.118
S 0.897 1.293 -1.814
N -0.091 -1.204 -1.346
H -0.680 0.471 2.643
H -5.107 -2.787 -0.808
H -3.402 -1.645 1.026
H -1.586 1.221 -1.050
H 4.333 0.055 0.317
H 4.002 1.878 1.994
C 3.405 0.629 0.327
C 1.877 2.047 1.710
C -0.321 -0.354 -0.199
C 2.239 -0.275 -0.052
C 0.140 0.119 2.018
H 2.143 -1.043 0.719
H 1.061 -0.789 -3.070
H 2.029 2.950 1.112
H 0.915 -0.263 2.682
H -0.576 -0.098 -3.124
H 3.118 0.435 2.444
C -1.664 0.429 -0.308
C 3.169 1.238 1.703
C -2.772 -0.483 -0.688
C 0.683 1.296 1.132
C 0.275 -0.324 -2.480
C -4.115 -1.408 -2.160
H 3.510 1.421 -0.419
H -0.934 -1.714 -1.587
H 2.431 -0.794 -0.988
H -4.518 -1.511 -3.150
O -3.136 -0.474 -2.010
H 1.637 2.382 2.722
H -1.899 0.884 0.652
SMILES: c1coc(C[C@@]23NCS[C@]24CCCC[C@@H]4CN3)c1